Calculated positions (Å) and forces (eV/Å, ±0.009), distorted molecules. Atoms in the order of the SMILES, hydrogens last

O=C(F)/C=C\[C@@H](O)[C@@H]1CO1:

Energy above the relaxed shape: 0.259 eV

| atom | x (Å) | y (Å) | z (Å) | Fx (eV/Å) | Fy (eV/Å) | Fz (eV/Å) |
| --- | --- | --- | --- | --- | --- | --- |
| O1 | -1.734 | -1.849 | -0.724 | 0.094 | 0.837 | 0.382 |
| C2 | -2.352 | -1.117 | -0.008 | -0.112 | -0.960 | -0.323 |
| F3 | -3.605 | -1.486 | 0.323 | -0.248 | 0.176 | 0.177 |
| C4 | -2.009 | 0.154 | 0.636 | 1.644 | -0.314 | -0.980 |
| C5 | -0.878 | 0.822 | 0.316 | -0.619 | 0.684 | 0.428 |
| C6 | 0.164 | 0.446 | -0.698 | -1.257 | 1.029 | -1.043 |
| O7 | 0.823 | 1.647 | -1.081 | -2.610 | 0.544 | 1.248 |
| C8 | 1.130 | -0.494 | -0.135 | 1.529 | -2.203 | 0.657 |
| C9 | 2.257 | -0.043 | 0.684 | -0.108 | -0.157 | -1.623 |
| O10 | 2.464 | -0.454 | -0.735 | -1.000 | 0.434 | 1.147 |
| H11 | -2.655 | 0.501 | 1.391 | -0.680 | 0.385 | 0.547 |
| H12 | -0.719 | 1.806 | 0.799 | 0.071 | -0.753 | -0.258 |
| H13 | -0.356 | -0.030 | -1.562 | 0.469 | 0.287 | 0.401 |
| H14 | 1.596 | 1.379 | -1.497 | 2.363 | -0.732 | -1.266 |
| H15 | 0.756 | -1.531 | 0.017 | 0.254 | 0.902 | -0.115 |
| H16 | 2.725 | -0.720 | 1.355 | 0.169 | -0.363 | 0.549 |
| H17 | 2.394 | 1.010 | 0.841 | 0.042 | 0.203 | 0.074 |

O=C(NCF)Nc1ccc(C(F)(F)F)cc1:

Energy above the relaxed shape: 1.254 eV

| atom | x (Å) | y (Å) | z (Å) | Fx (eV/Å) | Fy (eV/Å) | Fz (eV/Å) |
| --- | --- | --- | --- | --- | --- | --- |
| O1 | -0.911 | 1.833 | -2.124 | -0.210 | 1.385 | -0.965 |
| C2 | -1.103 | 0.638 | -2.168 | -0.550 | 3.217 | -0.858 |
| N3 | -1.829 | 0.060 | -3.196 | 0.155 | -0.400 | 0.269 |
| C4 | -2.299 | -1.262 | -3.224 | 0.040 | 0.009 | 0.032 |
| F5 | -1.262 | -2.180 | -3.454 | 0.015 | -0.002 | -0.004 |
| N6 | -0.666 | -0.088 | -1.182 | -0.326 | -10.807 | -2.672 |
| C7 | 0.037 | 0.008 | -0.059 | 1.089 | 2.347 | 2.325 |
| C8 | 0.686 | -1.058 | 0.571 | -0.231 | -0.131 | -0.431 |
| C9 | 1.364 | -0.863 | 1.762 | -0.006 | 0.121 | 0.012 |
| C10 | 1.403 | 0.403 | 2.336 | 0.033 | -0.064 | 0.011 |
| C11 | 2.106 | 0.610 | 3.640 | 0.001 | 0.028 | -0.003 |
| F12 | 2.573 | 1.858 | 3.766 | -0.009 | -0.026 | 0.002 |
| F13 | 1.294 | 0.396 | 4.688 | 0.000 | -0.003 | -0.002 |
| F14 | 3.145 | -0.222 | 3.785 | -0.002 | -0.005 | 0.006 |
| C15 | 0.756 | 1.463 | 1.713 | -0.059 | 0.166 | -0.048 |
| C16 | 0.073 | 1.278 | 0.519 | 0.548 | 0.183 | 0.902 |
| H17 | -1.963 | 0.658 | -3.990 | 0.082 | 0.045 | 0.067 |
| H18 | -2.736 | -1.549 | -2.270 | -0.011 | -0.013 | 0.005 |
| H19 | -3.014 | -1.378 | -4.031 | -0.019 | -0.002 | 0.000 |
| H20 | -0.583 | -1.232 | -1.561 | -0.487 | 4.042 | 1.427 |
| H21 | 0.663 | -2.040 | 0.120 | -0.030 | -0.048 | -0.041 |
| H22 | 1.870 | -1.691 | 2.237 | -0.016 | 0.000 | -0.027 |
| H23 | 0.791 | 2.448 | 2.155 | 0.013 | -0.005 | 0.024 |
| H24 | -0.408 | 2.106 | 0.029 | -0.021 | -0.036 | -0.033 |

N#Cc1ccc(/C=C/[C@@H]2C[C@@H]2[N+](=O)[O-])cc1:

Energy above the relaxed shape: 2.962 eV

| atom | x (Å) | y (Å) | z (Å) | Fx (eV/Å) | Fy (eV/Å) | Fz (eV/Å) |
| --- | --- | --- | --- | --- | --- | --- |
| N1 | -0.809 | 1.634 | -6.160 | -0.598 | 1.432 | -6.254 |
| C2 | -0.735 | 1.350 | -5.090 | 1.286 | -1.300 | 8.490 |
| C3 | -0.525 | 1.114 | -3.583 | -0.949 | 0.955 | -5.279 |
| C4 | -0.009 | 2.113 | -2.827 | 1.444 | 3.187 | 0.539 |
| C5 | 0.175 | 1.910 | -1.463 | -0.752 | -1.345 | -1.856 |
| C6 | -0.203 | 0.717 | -0.926 | -2.372 | -5.196 | 1.524 |
| C7 | -0.032 | 0.376 | 0.563 | 4.310 | 7.562 | -5.005 |
| C8 | -0.638 | -0.432 | 1.263 | -4.878 | -6.517 | 4.982 |
| C9 | -0.495 | -0.683 | 2.789 | -0.210 | 1.350 | -3.263 |
| C10 | 0.652 | -0.041 | 3.451 | 1.573 | -0.706 | -0.673 |
| C11 | 0.600 | -1.535 | 3.277 | -0.323 | -3.179 | 1.511 |
| N12 | 1.461 | -2.265 | 2.263 | 1.671 | 8.561 | 0.259 |
| O13 | 2.202 | -1.488 | 1.595 | -1.005 | -0.834 | 0.377 |
| O14 | 1.516 | -3.399 | 2.222 | -0.537 | -6.500 | -0.018 |
| C15 | -0.861 | -0.376 | -1.689 | 2.481 | 5.336 | -3.544 |
| C16 | -0.938 | -0.091 | -3.173 | 1.193 | 0.670 | 8.843 |
| H17 | 0.330 | 3.128 | -3.269 | -0.760 | -2.034 | 0.552 |
| H18 | 0.659 | 2.579 | -0.862 | 1.040 | 1.858 | 1.304 |
| H19 | 0.632 | 1.139 | 1.017 | -0.138 | -0.707 | 0.051 |
| H20 | -1.385 | -1.116 | 0.802 | 0.505 | 0.479 | 0.319 |
| H21 | -1.409 | -0.761 | 3.340 | -0.368 | 0.035 | 0.058 |
| H22 | 0.475 | 0.285 | 4.425 | 0.093 | 0.545 | 1.414 |
| H23 | 1.488 | 0.426 | 2.892 | -1.038 | -0.222 | 0.265 |
| H24 | 0.335 | -2.301 | 4.106 | 0.692 | 1.628 | -1.408 |
| H25 | -1.006 | -1.319 | -1.271 | -0.463 | -1.263 | 0.492 |
| H26 | -1.264 | -0.849 | -3.677 | -1.898 | -3.795 | -3.680 |

C#CCC#Cc1ccc(N)cc1:

Energy above the relaxed shape: 3.825 eV

| atom | x (Å) | y (Å) | z (Å) | Fx (eV/Å) | Fy (eV/Å) | Fz (eV/Å) |
| --- | --- | --- | --- | --- | --- | --- |
| C1 | -0.804 | 1.810 | 5.088 | -3.673 | -1.307 | -7.050 |
| C2 | -1.338 | 1.558 | 3.965 | 0.911 | 0.855 | 4.767 |
| C3 | -2.296 | 1.261 | 2.885 | -2.094 | 3.502 | 1.235 |
| C4 | -1.675 | 0.865 | 1.732 | 5.716 | -3.073 | -7.530 |
| C5 | -0.899 | 0.487 | 0.782 | -3.956 | 1.738 | 4.502 |
| C6 | -0.162 | -0.058 | -0.266 | 2.275 | -4.913 | -2.964 |
| C7 | 0.050 | 0.505 | -1.551 | -5.590 | 4.878 | 7.349 |
| C8 | 0.718 | 0.081 | -2.555 | -1.287 | 9.039 | -7.768 |
| C9 | 1.313 | -0.992 | -2.560 | 5.927 | -10.441 | -0.566 |
| N10 | 2.004 | -1.545 | -3.660 | -0.756 | -1.853 | 2.342 |
| C11 | 1.229 | -1.773 | -1.434 | -1.757 | -3.052 | 3.337 |
| C12 | 0.367 | -1.468 | -0.344 | 1.217 | 4.720 | -2.239 |
| H13 | -0.207 | 1.801 | 5.888 | 1.858 | 0.229 | 2.519 |
| H14 | -2.939 | 2.184 | 2.576 | 1.210 | -0.902 | 0.909 |
| H15 | -3.093 | 0.586 | 3.084 | -0.355 | -0.916 | 1.068 |
| H16 | -0.585 | 1.400 | -1.440 | 0.864 | 0.384 | -1.583 |
| H17 | 0.859 | 0.730 | -3.570 | -0.813 | -1.192 | 2.493 |
| H18 | 2.271 | -0.826 | -4.239 | 1.423 | 1.176 | -1.848 |
| H19 | 2.647 | -2.333 | -3.417 | -0.741 | 1.645 | -0.664 |
| H20 | 1.608 | -2.838 | -1.344 | -0.079 | 1.470 | -0.641 |
| H21 | 0.308 | -2.096 | 0.445 | -0.301 | -1.989 | 2.330 |